## Conformers of CP(C)N(O)c1ccc(C#Cc2c[nH]c(C(=O)O)c2F)cc1 (calculated, isolated molecules, atoms numbered as in the SMILES, hydrogens last, machine-learned potential, ±0.004 eV)

{"conformer": "1", "shape": "C1-P2-N4-O5 -45°; P2-N4-O5-H29 -122°; P2-N4-C6-C7 -126°; N14-C15-C16-O17 0°; C15-C16-O18-H34 180°", "delta_e_ev": 0.000}
{"conformer": "2", "shape": "C1-P2-N4-O5 56°; P2-N4-O5-H29 -120°; P2-N4-C6-C7 52°; N14-C15-C16-O17 -1°; C15-C16-O18-H34 -180°", "delta_e_ev": 0.010}
{"conformer": "3", "shape": "C1-P2-N4-O5 50°; P2-N4-O5-H29 -86°; P2-N4-C6-C7 -17°; N14-C15-C16-O17 0°; C15-C16-O18-H34 180°", "delta_e_ev": 0.072}
{"conformer": "4", "shape": "C1-P2-N4-O5 57°; P2-N4-O5-H29 -121°; P2-N4-C6-C7 -129°; N14-C15-C16-O17 -180°; C15-C16-O18-H34 -180°", "delta_e_ev": 0.072}
{"conformer": "5", "shape": "C1-P2-N4-O5 46°; P2-N4-O5-H29 119°; P2-N4-C6-C7 -50°; N14-C15-C16-O17 0°; C15-C16-O18-H34 0°", "delta_e_ev": 0.083}